# Calculated enthalpies of isomers (gas phase, 298.15 K, from a machine-learned potential, ±1.5 kJ/mol)

## C4H5NO3

isomer	relative enthalpy (kJ/mol)
CC(=O)/N=C/C(=O)O	0.0
C=NC(=O)CC(=O)O	7.8
N#CCC(=O)OCO	12.5
N#CCOC(=O)CO	50.1
O=CC/N=C/C(=O)O	57.0
O=C/C=N/C(=O)CO	106.6
CC(=O)O/N=C/C=O	177.0
C=NOC(=O)CC=O	196.8
N#CCCC(=O)OO	228.5
CC(=O)/C=C/ON=O	305.7
C=C[C@H](C=O)[N+](=O)[O-]	364.0
O=[N+]([O-])/C=C/[C@H]1CO1	440.9

## C15H23BNO5P

isomer	relative enthalpy (kJ/mol)
CP(C)OB(O)c1ccccc1C(=O)N[C@H]1OCCCC[C@H]1O	0.0
CP(C)OB(O)c1ccccc1C(=O)N[C@H]1OCCCC[C@@H]1O	0.5

## C7H7NS

isomer	relative enthalpy (kJ/mol)
c1cc([C@H]2CS2)ccn1	0.0
S=CCc1ccncc1	4.8
N#C[C@@H]1C=C[C@H](S)C=C1	40.9
NC1=C[C@H]1c1cccs1	165.5
N[C@H]1C=C1c1cccs1	168.4
C#CCC(=S)CCC#N	170.5
C=C[C@H](C#CC)SC#N	191.8
C#CC[C@H](C=C)SC#N	201.5